# Isomers of C8H9NO (computed, isolated molecules, 298.15 K, from a machine-learned potential, ±0.8 kJ/mol)

isomer,ΔH relative to the lowest isomer listed (kJ/mol)
N#CC[C@@H]1C[C@H]1/C=C/C=O,0
N#CC[C@@H]1C[C@@H]1/C=C/C=O,2
N#CC[C@@H]1C[C@H]1/C=C\C=O,7
N#CC[C@@H]1C[C@@H]1/C=C\C=O,14